A molecule relaxed and distorted: calculated positions (Å); atoms in the order of the SMILES, hydrogens last

## O=[N+]([O-])c1ccc([C@H](O)[C@@H](O)CC2CC2)cc1

Relaxed:
32
positions
O -3.565 1.298 -4.173
N -3.847 1.340 -2.984
O -4.791 1.957 -2.513
C -2.990 0.595 -2.054
C -1.890 -0.082 -2.557
C -1.087 -0.783 -1.668
C -1.376 -0.803 -0.306
C -0.474 -1.524 0.655
O -1.275 -2.141 1.644
C 0.516 -0.574 1.326
O 1.176 -1.379 2.299
C 1.507 0.060 0.365
C 2.496 0.947 1.076
C 3.768 0.360 1.643
C 3.814 1.254 0.434
C -2.498 -0.120 0.167
C -3.312 0.586 -0.706
H -1.686 -0.059 -3.616
H -0.229 -1.327 -2.042
H 0.107 -2.278 0.111
H -0.676 -2.394 2.353
H -0.062 0.210 1.831
H 1.904 -0.866 2.660
H 0.959 0.643 -0.378
H 2.045 -0.732 -0.166
H 2.054 1.754 1.648
H 3.945 -0.694 1.485
H 4.149 0.755 2.574
H 4.221 2.245 0.556
H 4.019 0.789 -0.519
H -2.736 -0.164 1.219
H -4.184 1.120 -0.363

0.524 eV higher:
32
positions
O -3.554 1.333 -4.184
N -3.828 1.383 -2.994
O -4.756 1.941 -2.505
C -3.013 0.594 -2.033
C -1.904 -0.121 -2.535
C -1.113 -0.799 -1.675
C -1.379 -0.819 -0.288
C -0.468 -1.514 0.683
O -1.283 -2.144 1.647
C 0.524 -0.577 1.319
O 1.159 -1.386 2.276
C 1.523 0.086 0.314
C 2.504 0.918 1.084
C 3.774 0.356 1.622
C 3.813 1.259 0.461
C -2.527 -0.128 0.197
C -3.311 0.585 -0.730
H -1.707 -0.062 -3.634
H -0.206 -1.337 -2.030
H 0.093 -2.284 0.086
H -0.671 -2.391 2.333
H -0.088 0.182 1.848
H 1.915 -0.850 2.663
H 0.972 0.642 -0.400
H 2.039 -0.766 -0.200
H 2.043 1.732 1.663
H 3.952 -0.725 1.480
H 4.165 0.762 2.531
H 4.200 2.237 0.594
H 3.999 0.796 -0.510
H -2.755 -0.154 1.227
H -4.181 1.121 -0.367